## Torsional energies, calculated (gas phase, the rest relaxed at each angle, atoms numbered as in the SMILES, hydrogens last, from a machine-learned potential, ±0.4 kJ/mol)

### C1=C(c2ccccc2)CC1

C1-C2-C3-C4 angle (degrees)	relative energy (kJ/mol)
-150	3.3
-120	12.0
-90	17.8
-60	12.1
-30	3.4
0	0.0
30	3.4
60	12.1
90	17.8
120	12.0
150	3.3
180	0.0

### N#CC[C@@H]1C=CCCC1

C2-C3-C4-C5 angle (degrees)	relative energy (kJ/mol)
-150	6.6
-120	15.5
-90	7.5
-60	0.4
-30	9.6
0	19.8
30	11.1
60	1.2
90	8.8
120	19.1
150	9.9
180	0.0

### COc1ccc(-c2cc[nH]n2)cc1

C1-O2-C3-C4 angle (degrees)	relative energy (kJ/mol)
-150	4.9
-120	11.7
-90	12.8
-60	11.2
-30	4.4
0	0.0
30	4.4
60	11.2
90	12.8
120	11.7
150	4.9
180	0.0